Effects of one substituent, calculated (isolated molecules, 298.15 K, machine-learned potential, ±0.03 eV)

Bond dissociation enthalpy

| substituent | molecule | product | bond dissociation enthalpy (eV) |
| --- | --- | --- | --- |
| carbamoyl | NCc1cccc(OCC(N)=O)c1 | NCc1c[c]ccc1 + NC(=O)C[O] | 4.394 |
| formyl | NCc1cccc(OCC=O)c1 | NCc1c[c]ccc1 + [O]CC=O | 4.397 |
| cyclopropyl | NCc1cccc(OCC2CC2)c1 | NCc1c[c]ccc1 + [O]CC1CC1 | 4.407 |
| tert-butyl | CC(C)(C)COc1cccc(CN)c1 | CC(C)(C)C[O] + NCc1c[c]ccc1 | 4.413 |
| vinyl | C=CCOc1cccc(CN)c1 | C=CC[O] + NCc1c[c]ccc1 | 4.414 |
| nitro | NCc1cccc(OC[N+](=O)[O-])c1 | NCc1c[c]ccc1 + [O]C[N+](=O)[O-] | 4.424 |
| ethynyl | C#CCOc1cccc(CN)c1 | C#CC[O] + NCc1c[c]ccc1 | 4.434 |
| methoxycarbonyl | COC(=O)COc1cccc(CN)c1 | COC(=O)C[O] + NCc1c[c]ccc1 | 4.455 |

Hydrolysis of the C(=O)-N bond with O

| substituent | molecule | product | reaction enthalpy (eV) |
| --- | --- | --- | --- |
| carboxy | O=CN(CC(=O)O)Cc1ccc(F)cc1 | O=C(O)CNCc1ccc(F)cc1 + O=CO | 0.324 |
| chloromethyl | O=CN(CCCl)Cc1ccc(F)cc1 | Fc1ccc(CNCCCl)cc1 + O=CO | 0.351 |
| 2-thienyl | O=CN(Cc1ccc(F)cc1)Cc1cccs1 | Fc1ccc(CNCc2cccs2)cc1 + O=CO | 0.382 |
| oxiranyl | O=CN(Cc1ccc(F)cc1)CC1CO1 | Fc1ccc(CNCC2CO2)cc1 + O=CO | 0.392 |
| amino | NCN(C=O)Cc1ccc(F)cc1 | NCNCc1ccc(F)cc1 + O=CO | 0.413 |
| H | CN(C=O)Cc1ccc(F)cc1 | CNCc1ccc(F)cc1 + O=CO | 0.413 |

Proton affinity

| substituent | molecule | product | proton affinity (eV) |
| --- | --- | --- | --- |
| trifluoromethyl | NC(C(=O)NCS)C(F)(F)F | NC(C(=[OH+])NCS)C(F)(F)F | 9.096 |
| carboxy | NC(C(=O)O)C(=O)NCS | NC(C(=O)O)C(=[OH+])NCS | 9.169 |
| H | NCC(=O)NCS | NCC(=[OH+])NCS | 9.384 |
| methyl | CC(N)C(=O)NCS | CC(N)C(=[OH+])NCS | 9.432 |
| acetoxy | CC(=O)OC(N)C(=O)NCS | CC(=O)OC(N)C(=[OH+])NCS | 9.441 |
| methoxy | COC(N)C(=O)NCS | COC(N)C(=[OH+])NCS | 9.444 |
| methoxycarbonyl | COC(=O)C(N)C(=O)NCS | COC(=O)C(N)C(=[OH+])NCS | 9.486 |
| benzyl | NC(Cc1ccccc1)C(=O)NCS | NC(Cc1ccccc1)C(=[OH+])NCS | 9.633 |